Distorted molecules: computed positions (Å), relaxed positions (Å), forces (eV/Å, ±0.009) and work on the way back, half of force times distance (eV); atoms in the order of the SMILES, hydrogens last

C#CCCCOS(C)(=O)=O:

atom x y z x0 y0 z0 Fx Fy Fz work
C1 -0.269 -0.537 -3.623 -0.254 -0.570 -3.637 3.775 0.205 -7.568 0.078
C2 -0.767 -0.516 -2.639 -0.779 -0.693 -2.559 -5.830 -1.924 12.328 0.698
C3 -1.316 -0.916 -1.394 -1.371 -0.862 -1.233 -5.001 2.298 6.585 0.730
C4 -0.448 -1.669 -0.106 -0.425 -1.568 -0.259 -0.124 -1.339 -9.499 0.658
C5 0.722 -0.906 -0.257 0.890 -0.841 -0.074 6.710 -0.548 6.074 1.102
O6 0.523 0.448 0.257 0.704 0.544 0.330 1.696 0.996 -1.378 0.151
S7 0.135 0.817 1.679 0.133 0.802 1.779 6.671 -6.825 6.371 0.363
C8 0.665 2.336 2.082 0.805 2.403 2.024 9.143 -1.961 -2.318 0.642
O9 -1.199 0.892 1.724 -1.287 0.900 1.717 -8.674 0.669 -0.156 0.385
O10 0.714 -0.166 2.773 0.728 -0.126 2.686 -1.228 3.390 -4.676 0.263
H11 0.175 -0.493 -4.462 0.189 -0.454 -4.595 2.757 0.322 -5.400 0.385
H12 -1.702 0.150 -0.797 -1.644 0.112 -0.828 1.181 -2.598 -1.595 0.108
H13 -2.344 -1.420 -1.281 -2.291 -1.439 -1.322 1.501 0.471 -1.495 0.066
H14 -0.117 -2.613 -0.725 -0.188 -2.567 -0.628 -0.947 0.900 1.878 0.145
H15 -0.849 -1.808 0.829 -0.925 -1.682 0.702 -1.226 -0.060 1.765 -0.069
H16 1.445 -0.818 -1.069 1.426 -0.755 -1.015 -1.381 -0.015 -0.627 -0.004
H17 1.539 -1.508 0.575 1.513 -1.331 0.671 -1.794 2.043 -1.772 0.119
H18 2.015 2.390 1.987 1.888 2.331 2.033 -4.035 -0.422 0.652 0.284
H19 0.394 2.723 2.932 0.431 2.746 2.985 -1.572 0.857 5.152 0.117
H20 0.462 3.033 1.439 0.454 3.049 1.225 -1.623 3.539 -4.322 0.497

Sum of the work: 6.716 eV. Energy above the relaxed shape: 7.222 eV

N#CCCC(=O)/C=C(\O)Cc1ccccc1:

atom x y z x0 y0 z0 Fx Fy Fz work
N1 -3.712 4.083 -2.662 -3.690 4.106 -2.708 -1.560 5.953 -8.977 0.258
C2 -3.528 3.506 -1.766 -3.577 3.435 -1.773 1.023 -6.585 9.459 0.176
C3 -3.420 2.619 -0.573 -3.404 2.572 -0.606 2.224 -0.753 -3.528 0.094
C4 -2.113 1.814 -0.717 -2.099 1.788 -0.694 0.870 -0.126 1.712 0.027
C5 -1.839 0.892 0.474 -1.902 0.893 0.506 -1.426 -0.865 1.696 0.072
O6 -2.686 0.805 1.429 -2.755 0.867 1.404 1.064 0.582 -1.702 0.003
C7 -0.655 0.046 0.527 -0.701 0.098 0.552 -0.715 0.824 0.567 0.045
C8 -0.449 -0.739 1.660 -0.458 -0.727 1.608 0.463 0.206 -2.044 0.052
O9 -1.266 -0.893 2.695 -1.292 -0.842 2.630 -0.081 0.701 -0.909 0.048
C10 0.782 -1.572 1.750 0.755 -1.596 1.757 -0.346 -1.309 0.242 0.021
C11 1.797 -1.547 0.637 1.736 -1.509 0.624 -3.372 -2.473 -0.480 0.059
C12 1.652 -2.448 -0.468 1.617 -2.350 -0.481 2.827 2.994 -0.240 0.099
C13 2.557 -2.261 -1.568 2.502 -2.248 -1.547 -1.566 -0.425 1.280 0.054
C14 3.527 -1.276 -1.566 3.520 -1.300 -1.520 0.524 -1.324 -0.211 0.009
C15 3.608 -0.572 -0.369 3.649 -0.459 -0.419 3.825 3.113 -3.091 0.332
C16 2.750 -0.602 0.644 2.762 -0.565 0.645 0.039 0.011 1.096 0.001
H17 -3.405 3.209 0.252 -3.418 3.184 0.294 0.033 1.461 2.584 0.036
H18 -4.189 1.910 -0.532 -4.252 1.893 -0.537 -1.456 -0.588 0.004 0.051
H19 -1.225 2.430 -0.795 -1.245 2.462 -0.768 0.075 0.633 0.152 0.011
H20 -1.992 1.211 -1.590 -2.079 1.171 -1.594 -0.685 -0.472 -0.834 0.041
H21 0.074 0.171 -0.286 0.012 0.154 -0.255 -0.196 -0.513 0.721 0.022
H22 -2.033 -0.287 2.464 -2.052 -0.236 2.437 0.132 -0.102 0.149 -0.006
H23 1.227 -1.247 2.659 1.229 -1.321 2.702 0.713 0.193 0.973 0.014
H24 0.433 -2.602 1.966 0.398 -2.620 1.882 0.207 0.391 -0.198 0.001
H25 0.873 -3.133 -0.553 0.826 -3.088 -0.505 -1.095 -1.079 0.151 0.005
H26 2.412 -2.891 -2.403 2.401 -2.908 -2.397 0.012 -0.568 -0.852 0.002
H27 4.267 -1.259 -2.433 4.210 -1.221 -2.348 -1.086 0.485 1.533 0.105
H28 4.362 0.249 -0.361 4.441 0.277 -0.390 -0.388 -0.777 0.174 -0.029
H29 2.877 0.065 1.461 2.862 0.091 1.501 -0.057 0.414 0.572 0.017

Sum of the work: 1.620 eV. Energy above the relaxed shape: 1.600 eV

C#CCOC(=N)CCC=C:

atom x y z x0 y0 z0 Fx Fy Fz work
C1 -1.779 2.869 2.500 -1.709 2.854 2.413 8.486 -12.644 -1.387 0.452
C2 -1.002 1.774 2.392 -1.038 1.865 2.262 -8.784 12.425 0.957 0.661
C3 -0.310 0.682 2.083 -0.236 0.658 2.106 2.405 -5.209 -0.458 0.146
O4 0.390 0.680 0.866 0.377 0.704 0.816 -0.187 -0.641 -1.203 0.024
C5 1.116 -0.542 0.583 1.116 -0.381 0.502 -2.670 17.568 -13.327 1.954
N6 1.301 -1.290 1.359 1.273 -1.321 1.338 3.948 -15.731 11.089 0.072
C7 1.780 -0.192 -0.785 1.651 -0.261 -0.897 -3.328 -4.447 -2.660 0.517
C8 0.555 -0.061 -2.093 0.531 -0.049 -1.924 -17.962 -0.563 29.597 2.713
C9 -0.536 -1.086 -1.872 -0.446 -1.184 -1.923 9.740 -4.956 -4.362 0.792
C10 -1.665 -1.009 -1.360 -1.720 -1.072 -1.551 -5.674 -5.308 0.112 0.313
H11 -2.273 3.684 2.579 -2.299 3.726 2.543 -3.007 4.991 0.692 0.131
H12 0.416 0.587 2.824 0.531 0.594 2.876 1.626 -0.300 1.672 0.136
H13 -0.859 -0.258 2.248 -0.853 -0.237 2.182 -0.335 0.219 -0.492 0.018
H14 1.854 -2.085 0.884 1.845 -2.052 0.931 -0.799 1.220 1.648 0.062
H15 2.289 0.748 -0.922 2.340 0.584 -0.931 0.685 -0.273 0.600 0.037
H16 2.199 -1.266 -1.111 2.215 -1.164 -1.128 0.282 2.764 0.501 0.139
H17 0.981 0.021 -2.728 0.988 0.050 -2.910 15.713 2.660 -24.888 2.358
H18 -0.105 0.872 -1.748 0.012 0.882 -1.703 2.151 -1.030 -1.156 0.095
H19 -0.019 -2.195 -2.196 -0.063 -2.156 -2.217 -1.893 2.535 0.856 0.082
H20 -1.984 -0.093 -1.243 -2.127 -0.118 -1.240 -2.319 4.499 1.312 0.112
H21 -2.439 -1.915 -1.481 -2.384 -1.923 -1.547 1.921 2.223 0.901 0.014

Sum of the work: 10.829 eV. Energy above the relaxed shape: 9.702 eV

C=CC[C@](N)(O)N(C)C:

atom x y z x0 y0 z0 Fx Fy Fz work
C1 -2.744 0.589 -1.518 -2.765 0.575 -1.513 -0.682 -0.828 -0.679 0.011
C2 -1.466 0.329 -1.408 -1.458 0.349 -1.388 1.821 1.139 1.569 0.034
C3 -0.513 1.193 -0.499 -0.547 1.180 -0.541 -1.918 -1.109 -2.033 0.083
C4 0.100 0.397 0.602 0.086 0.392 0.612 -0.358 -1.283 2.115 0.016
N5 -0.882 -0.092 1.638 -0.882 -0.069 1.587 0.930 0.626 -1.176 0.037
O6 0.909 1.301 1.291 0.923 1.334 1.269 0.371 1.519 -1.773 0.047
N7 0.800 -0.795 0.133 0.792 -0.780 0.122 -0.375 0.616 -0.216 0.007
C8 1.770 -0.477 -0.871 1.751 -0.477 -0.933 -0.987 -0.341 -3.010 0.103
C9 1.467 -1.509 1.177 1.474 -1.516 1.183 1.334 -0.951 0.716 0.010
H10 -3.251 1.377 -1.048 -3.243 1.403 -1.003 -0.367 1.035 0.753 0.029
H11 -3.355 -0.050 -2.117 -3.388 -0.052 -2.134 -0.327 -0.234 -0.405 0.009
H12 -1.037 -0.493 -1.945 -1.014 -0.493 -1.906 0.241 -0.306 -0.081 0.001
H13 -1.114 1.995 -0.073 -1.104 1.999 -0.086 0.204 0.049 0.032 0.001
H14 0.217 1.598 -1.182 0.243 1.633 -1.139 0.467 0.384 0.202 0.017
H15 -1.463 0.707 1.826 -1.466 0.711 1.862 -0.302 0.186 0.261 0.006
H16 -1.467 -0.764 1.177 -1.481 -0.764 1.157 -0.379 -0.414 -0.142 0.004
H17 1.100 1.005 2.148 1.095 0.978 2.145 0.197 -0.927 1.672 0.010
H18 1.270 -0.113 -1.834 1.251 -0.126 -1.832 0.555 -0.465 1.285 -0.001
H19 2.306 -1.379 -1.183 2.277 -1.395 -1.185 -0.076 0.064 0.278 0.000
H20 2.478 0.268 -0.610 2.490 0.271 -0.623 0.801 0.804 0.627 0.002
H21 1.825 -2.485 0.777 1.831 -2.459 0.773 -0.225 0.701 0.204 0.008
H22 2.384 -0.979 1.583 2.342 -0.971 1.578 -0.828 -0.335 -0.346 0.017
H23 0.797 -1.727 1.996 0.788 -1.725 1.997 -0.099 0.072 0.148 0.001

Sum of the work: 0.452 eV. Energy above the relaxed shape: 0.461 eV